Conformers, computed (gas phase, atoms numbered as in the SMILES, hydrogens last, machine-learned potential, ±0.1 kcal/mol):

FC[C@@H]1O[C@@H]1[C@H]1CO1

conformer	shape	energy above the lowest (kcal/mol)
1	F1-C2-C3-O4 -86°; O4-C5-C6-C7 116°	0.00
2	F1-C2-C3-O4 164°; O4-C5-C6-C7 5°	0.33
3	F1-C2-C3-O4 164°; O4-C5-C6-C7 108°	0.54

FC[C@@H]1O[C@H]1[C@@H]1CO1

conformer	shape	energy above the lowest (kcal/mol)
1	F1-C2-C3-O4 -84°; O4-C5-C6-C7 -115°	0.00
2	F1-C2-C3-O4 54°; O4-C5-C6-C7 -114°	0.35
3	F1-C2-C3-O4 160°; O4-C5-C6-C7 131°	0.43

FC[C@@H]1O[C@@H]1OC(F)(F)F

conformer	shape	energy above the lowest (kcal/mol)
1	F1-C2-C3-O4 -89°; O4-C5-O6-C7 93°; C5-O6-C7-F8 -58°	0.00
2	F1-C2-C3-O4 171°; O4-C5-O6-C7 93°; C5-O6-C7-F8 -177°	0.08
3	F1-C2-C3-O4 -87°; O4-C5-O6-C7 -173°; C5-O6-C7-F8 -62°	0.91
4	F1-C2-C3-O4 167°; O4-C5-O6-C7 173°; C5-O6-C7-F8 176°	1.28
5	F1-C2-C3-O4 42°; O4-C5-O6-C7 93°; C5-O6-C7-F8 63°	3.22

FC[C@@H]1O[C@H]1c1ccc(C(F)(F)F)cc1

conformer	shape	energy above the lowest (kcal/mol)
1	F1-C2-C3-O4 56°; O4-C5-C6-C7 -161°; C8-C9-C10-F11 105°	0.00
2	F1-C2-C3-O4 160°; O4-C5-C6-C7 -163°; C8-C9-C10-F11 124°	0.09
3	F1-C2-C3-O4 162°; O4-C5-C6-C7 -166°; C8-C9-C10-F11 -57°	0.10

FC[C@@H]1O[C@@H]1c1ccco1

conformer	shape	energy above the lowest (kcal/mol)
1	F1-C2-C3-O4 170°; O4-C5-C6-C7 -1°	0.00
2	F1-C2-C3-O4 -93°; O4-C5-C6-C7 134°	0.28
3	F1-C2-C3-O4 158°; O4-C5-C6-C7 -107°	0.67
4	F1-C2-C3-O4 51°; O4-C5-C6-C7 17°	3.29
5	F1-C2-C3-O4 39°; O4-C5-C6-C7 -86°	4.15

FC[C@@H]1O[C@H]1c1ccco1

conformer	shape	energy above the lowest (kcal/mol)
1	F1-C2-C3-O4 55°; O4-C5-C6-C7 -128°	0.00
2	F1-C2-C3-O4 164°; O4-C5-C6-C7 -130°	0.31
3	F1-C2-C3-O4 -85°; O4-C5-C6-C7 8°	0.60
4	F1-C2-C3-O4 166°; O4-C5-C6-C7 82°	1.20